# Acidities of CCCc1cc(NC(C)=O)ccc1SC, calculated (gas phase, 298.15 K, ±0.03 eV)

ion formed	atom	deprotonation enthalpy (eV)
CCCc1cc([N-]C(C)=O)ccc1SC	N	14.943
[CH2-]C(=O)Nc1ccc(SC)c(CCC)c1	C	15.767